Conformers, computed (isolated molecules, atoms numbered as in the SMILES, hydrogens last, machine-learned potential, ±0.004 eV)

NC(=O)[C@@H]1CCC[C@@H]1S:

conformer: shape | energy above the lowest (eV)
1: H10-N1-C2-O3 11°; N1-C2-C4-C5 -147°; C7-C8-S9-H20 -52° | 0.000
2: H10-N1-C2-O3 -172°; N1-C2-C4-C5 -30°; C7-C8-S9-H20 -178° | 0.014
3: H10-N1-C2-O3 -6°; N1-C2-C4-C5 -23°; C7-C8-S9-H20 179° | 0.026
4: H10-N1-C2-O3 12°; N1-C2-C4-C5 -161°; C7-C8-S9-H20 -88° | 0.071

NC(=O)[C@@H]1CCC[C@H]1S:

1: H10-N1-C2-O3 166°; N1-C2-C4-C5 -170°; C7-C8-S9-H20 60° | 0.000
2: H10-N1-C2-O3 167°; N1-C2-C4-C5 -169°; C7-C8-S9-H20 60° | 0.043
3: H10-N1-C2-O3 171°; N1-C2-C4-C5 -109°; C7-C8-S9-H20 -68° | 0.074
4: H10-N1-C2-O3 179°; N1-C2-C4-C5 23°; C7-C8-S9-H20 171° | 0.137

C[S@@](=O)[C@@](N)(C#N)CC1CC1:

1: C1-S2-C4-N5 -68°; S2-C4-N5-H15 -44°; S2-C4-C8-C9 -63°; C4-C8-C9-C10 -154°; hydrogen bond N5-H···O3 2.30 Å | 0.000
2: C1-S2-C4-N5 -62°; S2-C4-N5-H15 -47°; S2-C4-C8-C9 178°; C4-C8-C9-C10 -158°; hydrogen bond N5-H···O3 2.25 Å | 0.039
3: C1-S2-C4-N5 -74°; S2-C4-N5-H15 70°; S2-C4-C8-C9 65°; C4-C8-C9-C10 85° | 0.040
4: C1-S2-C4-N5 -59°; S2-C4-N5-H15 -51°; S2-C4-C8-C9 -63°; C4-C8-C9-C10 161° | 0.047
5: C1-S2-C4-N5 -157°; S2-C4-N5-H15 48°; S2-C4-C8-C9 64°; C4-C8-C9-C10 157° | 0.075

C[S@@](=O)[C@](N)(C#N)CC1CC1:

1: C1-S2-C4-N5 -174°; S2-C4-N5-H15 55°; S2-C4-C8-C9 -175°; C4-C8-C9-C10 -157° | 0.000
2: C1-S2-C4-N5 77°; S2-C4-N5-H15 53°; S2-C4-C8-C9 -67°; C4-C8-C9-C10 157° | 0.043
3: C1-S2-C4-N5 -65°; S2-C4-N5-H15 -52°; S2-C4-C8-C9 171°; C4-C8-C9-C10 86° | 0.045
4: C1-S2-C4-N5 73°; S2-C4-N5-H15 -161°; S2-C4-C8-C9 -178°; C4-C8-C9-C10 -156° | 0.051
5: C1-S2-C4-N5 -67°; S2-C4-N5-H15 -49°; S2-C4-C8-C9 55°; C4-C8-C9-C10 156°; hydrogen bond N5-H···O3 2.24 Å | 0.074